# Torsional energies of CC[C@@H]1C=N1, calculated (gas phase, the rest relaxed at each angle, atoms numbered as in the SMILES, hydrogens last, ±0.4 kJ/mol)

C1-C2-C3-C4 angle (degrees): torsional energy (kJ/mol)
- 0: 1.9
- 60: 7.0
- 120: 1.2
- 180: 5.0
- 240: 2.9
- 300: 4.7